Computed conformers of CNc1cccc(C(=O)NC(=O)Nc2ccccc2)c1 (isolated molecules, atoms numbered as in the SMILES, hydrogens last, machine-learned potential, ±0.004 eV)

| conformer | shape | energy above the lowest (eV) |
| --- | --- | --- |
| 1 | C1-N2-C3-C4 -17°; C6-C7-C8-O9 157°; C7-C8-N10-C11 179°; C8-N10-C11-O12 179°; N10-C11-N13-C14 -179°; hydrogen bond N13-H···O9 1.83 Å | 0.000 |
| 2 | C1-N2-C3-C4 166°; C6-C7-C8-O9 -26°; C7-C8-N10-C11 178°; C8-N10-C11-O12 180°; N10-C11-N13-C14 -179°; hydrogen bond N13-H···O9 1.84 Å | 0.016 |
| 3 | C1-N2-C3-C4 16°; C6-C7-C8-O9 26°; C7-C8-N10-C11 -178°; C8-N10-C11-O12 -180°; N10-C11-N13-C14 179°; hydrogen bond N13-H···O9 1.84 Å | 0.028 |